Calculated forces (±0.2 kcal/mol/Å), one bond to hydrogen stretched or pressed. Atoms in the order of the SMILES, hydrogens last

molecule	bond	relaxed length (Å)	length (Å)	force on H, away from its neighbour (kcal/mol/Å)	energy above the relaxed shape (kcal/mol)
COC(=O)C(C)=C=O	C6–H14	1.086	1.304	-92.6	12.3